Effects of one substituent, computed (isolated molecules, 298.15 K, machine-learned potential, ±1.9 kJ/mol)

**Bond dissociation enthalpy**

substituent,molecule,product,bond dissociation enthalpy (kJ/mol)
phenyl,[N-]=[N+]=CCCc1ccccc1,[CH2]C=[N+]=[N-] + [CH2]c1ccccc1,249.5
carboxy,[N-]=[N+]=CCCC(=O)O,[CH2]C=[N+]=[N-] + [CH2]C(=O)O,285.5
hydroxymethyl,[N-]=[N+]=CCCCO,[CH2]C=[N+]=[N-] + [CH2]CO,301.4
hydroxy,[N-]=[N+]=CCCO,[CH2]C=[N+]=[N-] + [CH2]O,288.8
bromo,[N-]=[N+]=CCCBr,[CH2]C=[N+]=[N-] + [CH2]Br,299.1
H,CCC=[N+]=[N-],[CH3] + [CH2]C=[N+]=[N-],297.9
benzyl,[N-]=[N+]=CCCCc1ccccc1,[CH2]C=[N+]=[N-] + [CH2]Cc1ccccc1,304.1

**Deprotonation enthalpy**

substituent,molecule,product,deprotonation enthalpy (kJ/mol)
hydroxy,NC(=O)NO,NC(=O)[N-]O,1462.5
methylsulfonyl,CS(=O)(=O)NC(N)=O,CS(=O)(=O)[N-]C(N)=O,1390.1
4-nitrophenyl,NC(=O)Nc1ccc([N+](=O)[O-])cc1,NC(=O)[N-]c1ccc([N+](=O)[O-])cc1,1387.9
fluoro,NC(=O)NF,NC(=O)[N-]F,1420.2
methoxymethyl,COCNC(N)=O,COC[N-]C(N)=O,1495.8
dimethylphosphino,CP(C)NC(N)=O,CP(C)[N-]C(N)=O,1479.7
trifluoromethyl,NC(=O)NC(F)(F)F,NC(=O)[N-]C(F)(F)F,1412.9
phenyl,NC(=O)Nc1ccccc1,NC(=O)[N-]c1ccccc1,1452.3